**Computed electron affinities of radicals (isolated molecules, 298.15 K, from a machine-learned potential, ±0.5 kcal/mol)**

{"radical": "[C]#Cc1cnc(OC(C)=O)cn1", "anion": "[C-]#Cc1cnc(OC(C)=O)cn1", "electron_affinity_kcal_per_mol": 85.4}
{"radical": "C#Cc1cnc(OC([CH2])=O)cn1", "anion": "C#Cc1cnc(OC([CH2-])=O)cn1", "electron_affinity_kcal_per_mol": 61.1}
{"radical": "[C]#Cc1cnc(S(C)(=O)=O)cn1", "anion": "[C-]#Cc1cnc(S(C)(=O)=O)cn1", "electron_affinity_kcal_per_mol": 95.3}
{"radical": "C#Cc1cnc(S([CH2])(=O)=O)cn1", "anion": "C#Cc1cnc(S([CH2-])(=O)=O)cn1", "electron_affinity_kcal_per_mol": 63.7}
{"radical": "[C]#Cc1cnc(S)cn1", "anion": "[C-]#Cc1cnc(S)cn1", "electron_affinity_kcal_per_mol": 83.4}
{"radical": "C#Cc1cnc([S])cn1", "anion": "C#Cc1cnc([S-])cn1", "electron_affinity_kcal_per_mol": 71.7}